## Enthalpies of isomers (calculated, isolated molecules, 298.15 K)

### C9H6N2O2S (±3 kJ/mol)

{"isomer": "O=[N+]([O-])c1ccc2ccc(S)cc2n1", "delta_h_relative_to_the_lowest_isomer_listed_kj_per_mol": 0.0}
{"isomer": "N#Cc1ccc(C(=S)C[N+](=O)[O-])cc1", "delta_h_relative_to_the_lowest_isomer_listed_kj_per_mol": 88.8}
{"isomer": "N#CCC(=S)c1ccc([N+](=O)[O-])cc1", "delta_h_relative_to_the_lowest_isomer_listed_kj_per_mol": 90.1}

### C8H12O3 (±0.9 kJ/mol)

{"isomer": "O=C[C@@H]1CCC(=O)[C@@H](CO)C1", "delta_h_relative_to_the_lowest_isomer_listed_kj_per_mol": 0.0}
{"isomer": "O=C[C@@H]1CCC(=O)[C@H](CO)C1", "delta_h_relative_to_the_lowest_isomer_listed_kj_per_mol": 1.8}

### C9H16O3S (±1 kJ/mol)

{"isomer": "C[S@@](=O)COC(=O)/C=C/C(C)(C)C", "delta_h_relative_to_the_lowest_isomer_listed_kj_per_mol": 0.0}
{"isomer": "C[S@@](=O)COC(=O)/C=C\\C(C)(C)C", "delta_h_relative_to_the_lowest_isomer_listed_kj_per_mol": 22.9}

### C8H10O4S (±2 kJ/mol)

{"isomer": "O=C(OCCCO)c1sccc1O", "delta_h_relative_to_the_lowest_isomer_listed_kj_per_mol": 0.0}
{"isomer": "C#CCCC(=O)OC(=O)C[S@@](C)=O", "delta_h_relative_to_the_lowest_isomer_listed_kj_per_mol": 226.3}
{"isomer": "C#CCC(=O)/C=C/[C@@H](O)S(C)(=O)=O", "delta_h_relative_to_the_lowest_isomer_listed_kj_per_mol": 291.6}

### C13H22N2O6S2 (±1.4 kJ/mol)

{"isomer": "COc1coc(CN[C@@H]2CC[C@@H](S(N)(=O)=O)C[C@H]2S(C)(=O)=O)c1", "delta_h_relative_to_the_lowest_isomer_listed_kj_per_mol": 0.0}
{"isomer": "COc1coc(CN[C@@H]2CC[C@@H](S(N)(=O)=O)C[C@@H]2S(C)(=O)=O)c1", "delta_h_relative_to_the_lowest_isomer_listed_kj_per_mol": 7.0}
{"isomer": "COc1coc(CN[C@@H]2CC[C@H](S(N)(=O)=O)C[C@@H]2S(C)(=O)=O)c1", "delta_h_relative_to_the_lowest_isomer_listed_kj_per_mol": 14.5}

### C13H22O4 (±1.1 kJ/mol)

{"isomer": "COC(=O)[C@@H]1CC[C@@H]2C[C@@H](C)C[C@H](OC)[C@H]2O1", "delta_h_relative_to_the_lowest_isomer_listed_kj_per_mol": 0.0}
{"isomer": "COC(=O)[C@@H]1CC[C@@H]2C[C@H](C)C[C@H](OC)[C@@H]2O1", "delta_h_relative_to_the_lowest_isomer_listed_kj_per_mol": 1.8}
{"isomer": "COC(=O)[C@@H]1CC[C@@H]2C[C@@H](C)C[C@@H](OC)[C@H]2O1", "delta_h_relative_to_the_lowest_isomer_listed_kj_per_mol": 3.4}
{"isomer": "COC(=O)[C@@H]1CC[C@@H]2C[C@@H](C)C[C@H](OC)[C@@H]2O1", "delta_h_relative_to_the_lowest_isomer_listed_kj_per_mol": 11.0}

### C16H25NO2S2 (±1.3 kJ/mol)

{"isomer": "CN(C)[C@@H]1CC[C@@H](Sc2ccoc2)[C@@]2(CCO)SCC[C@@H]12", "delta_h_relative_to_the_lowest_isomer_listed_kj_per_mol": 0.0}
{"isomer": "CN(C)[C@@H]1CC[C@@H](Sc2ccoc2)[C@]2(CCO)SCC[C@H]12", "delta_h_relative_to_the_lowest_isomer_listed_kj_per_mol": 8.1}
{"isomer": "CN(C)[C@@H]1CC[C@@H](Sc2ccoc2)[C@]2(CCO)SCC[C@@H]12", "delta_h_relative_to_the_lowest_isomer_listed_kj_per_mol": 14.8}
{"isomer": "CN(C)[C@@H]1CC[C@@H](Sc2ccoc2)[C@@]2(CCO)SCC[C@H]12", "delta_h_relative_to_the_lowest_isomer_listed_kj_per_mol": 39.9}

### C7H7F3O (±0.9 kJ/mol)

{"isomer": "O=C/C(=C\\C(F)(F)F)C1CC1", "delta_h_relative_to_the_lowest_isomer_listed_kj_per_mol": 0.0}
{"isomer": "O=C/C(=C/C(F)(F)F)C1CC1", "delta_h_relative_to_the_lowest_isomer_listed_kj_per_mol": 0.5}